Calculated forces (eV/Å, ±0.009) and positions (Å), distorted molecules. Atoms in the order of the SMILES, hydrogens last

**C#CCC(=O)/C=C(/O)C(=O)O**

Energy above the relaxed shape: 6.663 eV

17
forces, positions
C -3.973 -13.999 -5.198 -0.679 3.403 -0.279
C 3.955 14.948 6.156 -1.105 2.205 -0.805
C -0.998 -6.929 -0.336 -1.583 1.079 -1.294
C 3.555 6.001 -1.330 -0.922 -0.201 -0.472
O -3.488 -4.532 0.257 -1.492 -1.203 -0.397
C -0.517 -8.282 3.669 0.479 0.108 -0.049
C 0.946 10.801 -6.600 1.338 -0.911 0.713
O -2.396 -5.504 3.328 2.676 -0.436 0.816
C -11.976 8.287 -7.080 1.125 -2.234 1.080
O 14.815 -9.926 9.938 1.905 -2.694 1.646
O -5.028 -4.036 0.369 -0.077 -2.572 1.081
H 0.803 4.906 1.265 -0.581 4.339 -0.058
H 0.700 -0.449 -1.682 -1.204 0.951 -2.264
H -0.134 0.754 0.602 -2.636 0.807 -1.407
H 1.854 3.533 -0.808 0.861 0.977 -0.325
H 0.135 3.302 -2.495 2.896 -1.418 1.524
H 1.746 1.126 -0.053 -0.870 -2.379 0.497

**CC(=O)[C@@H]1NC(=O)[C@@H]1c1cccs1**

Energy above the relaxed shape: 0.322 eV

22
forces, positions
C -1.723 -0.249 0.907 1.071 -1.942 0.699
C -0.741 0.102 0.149 1.099 -1.295 -0.629
O 0.840 0.254 -0.363 2.107 -0.878 -1.131
C -0.855 -0.770 -1.552 -0.211 -1.165 -1.336
N -0.621 0.195 0.950 -0.127 -0.468 -2.645
C 0.071 0.524 -0.721 -0.813 0.639 -2.192
O 0.051 -0.277 0.003 -1.000 1.736 -2.648
C 0.247 -0.396 1.687 -1.191 -0.022 -0.883
C -1.194 -1.156 -1.702 -0.811 0.707 0.397
C 0.496 0.680 -0.474 0.174 1.609 0.556
C 1.560 1.122 1.187 0.218 2.064 1.881
C 0.027 0.802 2.638 -0.697 1.468 2.690
S -0.481 -0.596 -0.422 -1.669 0.398 1.845
H 1.368 -0.637 0.449 2.021 -2.343 0.873
H 0.113 -0.213 -0.417 0.846 -1.195 1.483
H 0.603 0.689 -0.261 0.294 -2.742 0.802
H 0.469 0.784 0.209 -0.707 -2.168 -1.431
H 0.285 -0.096 -0.040 0.590 -0.486 -3.346
H 0.174 0.206 -0.217 -2.221 -0.388 -0.819
H -0.155 -0.168 0.239 0.799 1.980 -0.254
H -0.733 -0.562 -0.400 0.972 2.781 2.271
H 0.197 -0.239 -1.848 -0.838 1.630 3.807

**C=C[C@@H](CN)O/C=C\O**

Energy above the relaxed shape: 3.213 eV

20
forces, positions
C 1.649 8.632 -10.440 1.194 -2.395 -1.147
C 1.639 -5.166 5.496 0.837 -1.058 -1.422
C 3.435 -1.855 -1.350 0.375 -0.200 -0.253
C -5.955 7.010 -0.155 1.460 0.776 0.091
N 0.491 -3.137 1.032 0.805 1.705 1.269
O -4.379 2.608 1.098 -0.681 0.387 -0.816
C -0.663 -1.905 -4.120 -1.929 -0.035 -0.282
C -1.060 -1.721 -1.443 -2.550 0.357 0.820
O 1.988 2.084 1.565 -2.045 1.187 1.661
H -3.047 -5.794 8.685 0.941 -2.955 -0.487
H 0.442 -0.095 -0.201 1.519 -2.944 -2.017
H 0.516 1.289 -2.405 1.177 -0.598 -2.261
H -0.412 -0.387 0.188 0.181 -0.787 0.633
H 4.570 -2.101 1.306 2.381 0.533 0.299
H 0.040 -1.668 0.072 1.506 1.643 -0.647
H 0.485 -0.733 -0.506 1.094 2.676 1.413
H -0.308 1.420 -1.520 0.983 1.156 2.172
H 0.644 0.953 1.871 -2.450 -0.673 -1.094
H 0.370 0.319 -0.090 -3.522 -0.085 1.059
H -0.447 0.245 0.916 -1.151 1.436 1.278

**C=CCCN(C=O)CC#CC**

Energy above the relaxed shape: 0.373 eV

24
forces, positions
C -0.004 -0.007 0.010 0.658 -2.740 1.737
C 0.013 0.002 -0.006 1.002 -2.458 0.482
C 0.002 0.002 0.013 0.123 -1.739 -0.493
C 0.036 0.002 0.005 0.771 -0.457 -1.017
N -0.017 -0.114 -0.121 1.122 0.470 0.037
C 0.028 0.037 0.034 2.412 0.788 0.308
O -0.062 -0.040 -0.036 2.786 1.516 1.207
C -2.562 -4.312 -3.534 0.077 0.990 0.902
C -0.117 -0.007 -0.080 -1.035 1.563 0.143
C 0.014 0.002 0.008 -1.960 2.016 -0.484
C 0.023 -0.019 0.010 -3.076 2.590 -1.231
H 0.006 -0.004 0.001 -0.316 -2.468 2.124
H -0.009 0.008 -0.007 1.334 -3.252 2.407
H -0.012 0.000 -0.001 1.988 -2.741 0.128
H -0.005 0.002 0.001 -0.085 -2.377 -1.356
H 0.001 -0.002 -0.004 -0.838 -1.509 -0.030
H 0.001 -0.005 -0.007 1.689 -0.698 -1.553
H -0.011 0.005 -0.006 0.094 0.034 -1.718
H -0.006 0.002 0.005 3.112 0.312 -0.395
H -0.046 -0.066 -0.047 -0.293 0.197 1.556
H 2.736 4.506 3.765 0.490 1.653 1.457
H -0.009 0.003 0.005 -4.023 2.339 -0.759
H -0.004 0.008 -0.001 -2.991 3.674 -1.276
H 0.002 -0.001 -0.009 -3.093 2.208 -2.250

**CN(C)[C@@H]1CCC=C[C@@H]1c1cccs1**

Energy above the relaxed shape: 7.176 eV

31
forces, positions
C -3.929 -4.544 4.308 -1.461 0.351 -1.593
N -2.226 5.124 -2.837 -0.710 1.207 -0.780
C 10.274 -1.306 3.653 -0.689 2.398 -1.726
C 0.025 -8.616 0.586 0.556 0.910 -0.355
C 3.246 6.310 0.322 1.324 -0.248 -1.211
C -2.561 4.010 -6.401 2.834 -0.433 -0.600
C -14.380 4.917 3.518 3.035 -0.504 0.723
C 2.479 -0.819 -2.374 1.875 -0.206 1.575
C 2.026 2.923 1.211 0.479 0.238 1.084
C -0.691 -3.608 -0.416 -0.567 -0.648 1.475
C -1.500 0.650 -0.579 -1.827 -0.448 1.903
C -4.345 4.489 2.354 -2.617 -1.645 1.852
C -10.779 -4.748 2.532 -1.927 -2.711 1.456
S 11.626 2.224 -2.524 -0.495 -2.424 1.233
H 1.530 0.091 -0.371 -2.560 0.659 -1.586
H 0.892 -0.194 -1.654 -1.158 0.096 -2.558
H 0.463 1.557 -1.838 -1.602 -0.649 -0.931
H -8.323 2.454 -2.431 -1.497 2.811 -1.908
H 0.192 -1.541 -0.267 -0.243 3.335 -1.214
H -1.160 0.220 0.447 0.017 2.192 -2.583
H 2.709 4.202 0.146 1.121 1.667 -0.092
H -2.326 -3.745 0.151 0.787 -1.071 -1.103
H 0.423 -1.174 1.242 1.335 0.173 -2.275
H 0.112 -0.698 -0.479 3.324 0.522 -0.920
H 1.551 -2.224 -1.733 3.245 -1.206 -1.111
H 9.507 -4.677 5.503 3.709 -0.873 1.173
H 0.252 0.065 0.091 1.923 -0.386 2.640
H 0.695 -0.544 -0.393 0.168 1.135 1.710
H 0.255 -0.658 0.185 -2.250 0.561 2.036
H 2.583 -1.324 -1.279 -3.732 -1.465 2.267
H 1.379 1.188 -0.676 -2.455 -3.711 1.611

**C[C@@H](COC(F)(F)F)OC(=O)Cc1ccccc1**

Energy above the relaxed shape: 1.813 eV

31
forces, positions
C 0.390 0.107 0.073 -2.198 -1.968 -0.539
C 1.736 -1.349 0.441 -2.005 -0.449 -0.592
C -2.129 -1.318 2.245 -3.135 0.303 -0.036
O -0.564 -0.710 -4.140 -3.335 -0.228 1.431
C 2.213 0.057 3.168 -3.412 0.714 2.286
F -0.030 0.359 -0.419 -4.342 1.633 2.147
F -1.358 0.400 0.051 -2.162 1.336 2.372
F -0.115 0.640 -0.446 -3.595 0.122 3.494
O -1.754 -0.769 -0.738 -0.746 -0.197 0.154
C 5.019 -8.172 8.641 -0.196 1.011 -0.087
O -4.425 8.712 -7.897 -0.590 1.773 -0.767
C 1.356 0.580 -0.816 1.065 1.092 0.782
C -1.465 1.189 2.011 2.249 0.473 -0.050
C 0.463 0.016 -1.379 2.824 1.237 -1.028
C -0.601 1.253 -0.047 3.849 0.621 -1.776
C 3.094 -1.088 -1.134 4.277 -0.634 -1.484
C 0.660 -1.925 -0.547 3.787 -1.308 -0.407
C -3.783 -0.645 3.223 2.787 -0.767 0.269
H 0.543 0.179 -0.338 -1.381 -2.497 -0.997
H -0.717 -0.105 -0.132 -3.059 -2.244 -1.114
H -0.289 0.582 -0.008 -2.255 -2.401 0.463
H 0.135 -0.092 -0.226 -1.877 -0.094 -1.610
H -0.033 0.601 -0.241 -2.951 1.350 0.066
H 1.366 0.545 0.558 -4.116 0.043 -0.548
H -0.115 0.122 -0.694 0.962 0.621 1.775
H -0.308 -0.919 0.054 1.307 2.180 0.901
H 0.235 -0.720 0.356 2.459 2.243 -1.308
H 0.223 0.420 -0.495 4.310 1.142 -2.579
H -1.305 0.698 0.256 5.173 -1.088 -2.003
H 0.636 -0.080 -0.128 4.025 -2.327 -0.158
H 0.925 1.433 -1.253 2.263 -1.420 1.072

**C#CC[C@@H](O)/C=C\Oc1ccccc1**

Energy above the relaxed shape: 6.225 eV

26
forces, positions
C -9.282 -1.184 2.302 5.070 0.826 0.974
C 11.944 0.840 -3.638 3.772 0.688 1.304
C -2.034 9.114 3.064 2.453 0.530 1.666
C -3.372 -8.299 0.927 1.793 -0.608 1.367
O 3.272 2.200 -3.805 2.465 -1.756 2.191
C 2.620 1.595 -2.389 0.344 -0.840 1.972
C 0.655 2.658 -3.980 -0.716 -0.425 1.360
O 1.670 -1.134 5.329 -0.421 0.425 -0.031
C -4.187 -6.907 -1.797 -1.448 0.423 -0.807
C 0.009 0.828 0.811 -2.240 -0.844 -0.978
C 0.294 -5.334 3.021 -3.244 -0.855 -1.964
C -4.238 7.222 -9.041 -3.323 0.138 -2.785
C 1.621 -4.801 3.887 -2.650 1.434 -2.822
C 1.412 6.532 -1.396 -1.679 1.316 -1.767
H 0.285 0.163 -0.032 6.076 0.724 0.664
H 1.719 -1.976 1.126 1.770 1.444 1.155
H -0.457 -0.659 -1.367 2.441 0.819 2.784
H -0.761 -0.084 0.597 1.930 -0.855 0.294
H -2.799 -1.284 2.325 3.411 -1.607 1.692
H 0.019 -0.892 1.536 0.294 -1.297 2.900
H -0.945 -0.081 0.236 -1.750 -0.427 1.545
H 0.338 1.331 -0.365 -2.160 -1.786 -0.372
H 1.458 2.138 0.381 -3.901 -1.820 -2.121
H 2.036 -0.844 3.118 -4.146 0.173 -3.789
H -0.346 -0.399 -0.065 -2.675 2.275 -3.497
H -0.933 -0.745 -0.786 -0.970 2.190 -1.554

**FCC[C@@H](Br)C1CC1**

Energy above the relaxed shape: 0.972 eV

18
forces, positions
F 0.398 -0.723 -0.597 -1.877 2.326 0.234
C 1.930 4.144 -0.264 -0.992 2.251 -0.842
C -2.891 -0.636 2.125 0.187 1.328 -0.605
C -1.804 -0.003 0.473 -0.323 -0.101 -0.450
Br 0.198 0.054 0.131 -1.059 -0.754 -2.172
C 1.212 -2.657 0.016 0.684 -1.004 0.066
C 0.577 5.649 0.083 0.315 -2.403 0.750
C 1.183 -2.162 1.339 0.875 -1.149 1.508
H -0.733 -2.335 0.316 -0.576 3.374 -0.956
H -0.702 -0.614 -0.075 -1.485 2.098 -1.783
H 1.163 0.230 -1.584 0.945 1.396 -1.309
H 0.247 0.134 0.251 0.598 1.587 0.363
H 0.996 0.584 -0.927 -1.221 -0.189 0.245
H 0.212 0.326 -0.305 1.587 -1.121 -0.506
H -2.386 -0.595 0.303 -0.699 -2.510 0.786
H 1.811 -2.210 -0.532 0.897 -3.195 0.523
H -0.044 0.171 -0.047 0.189 -0.692 2.203
H -1.367 0.645 -0.705 1.910 -1.334 1.935